## Conformers, computed (isolated molecules, atoms numbered as in the SMILES, hydrogens last, ±0.4 kJ/mol)

### CC(C)[C@@H]1C=CCC[C@H]1[S@@](C)=O

conformer: shape | energy above the lowest (kJ/mol)
1: C1-C2-C4-C5 71°; C8-C9-S10-C11 -156° | 0.0
2: C1-C2-C4-C5 54°; C8-C9-S10-C11 -73° | 2.1
3: C1-C2-C4-C5 58°; C8-C9-S10-C11 79° | 7.0
4: C1-C2-C4-C5 63°; C8-C9-S10-C11 -73° | 10.4
5: C1-C2-C4-C5 70°; C8-C9-S10-C11 -55° | 11.6

### CC(C)[C@@H]1C=CCC[C@H]1[S@](C)=O

1: C1-C2-C4-C5 -178°; C8-C9-S10-C11 -70° | 0.0
2: C1-C2-C4-C5 70°; C8-C9-S10-C11 -71° | 1.1
3: C1-C2-C4-C5 -73°; C8-C9-S10-C11 -79° | 1.8
4: C1-C2-C4-C5 71°; C8-C9-S10-C11 69° | 4.6
5: C1-C2-C4-C5 -60°; C8-C9-S10-C11 -160° | 5.3

### CC(C)[C@@H]1CCC=C[C@@H]1C1CCC1

1: C1-C2-C4-C5 -58°; C8-C9-C10-C11 54° | 0.0
2: C1-C2-C4-C5 37°; C8-C9-C10-C11 154° | 3.7
3: C1-C2-C4-C5 -87°; C8-C9-C10-C11 55° | 5.2
4: C1-C2-C4-C5 -60°; C8-C9-C10-C11 -42° | 7.4
5: C1-C2-C4-C5 177°; C8-C9-C10-C11 51° | 8.4

### CC(C)[C@@H]1CCC=C[C@H]1C1CCC1

1: C1-C2-C4-C5 -49°; C8-C9-C10-C11 -64° | 0.0
2: C1-C2-C4-C5 55°; C8-C9-C10-C11 -160° | 2.5
3: C1-C2-C4-C5 -72°; C8-C9-C10-C11 -54° | 5.1
4: C1-C2-C4-C5 -170°; C8-C9-C10-C11 -57° | 5.8
5: C1-C2-C4-C5 -166°; C8-C9-C10-C11 86° | 8.9

### CC(C)[C@@H]1CCC=C[C@@H]1CN

1: C1-C2-C4-C5 178°; C8-C9-C10-N11 57°; C9-C10-N11-H29 172° | 0.0
2: C1-C2-C4-C5 -175°; C8-C9-C10-N11 -64°; C9-C10-N11-H29 58° | 0.3
3: C1-C2-C4-C5 176°; C8-C9-C10-N11 63°; C9-C10-N11-H29 69° | 3.5
4: C1-C2-C4-C5 -52°; C8-C9-C10-N11 -63°; C9-C10-N11-H29 47° | 3.8
5: C1-C2-C4-C5 -86°; C8-C9-C10-N11 55°; C9-C10-N11-H29 -62° | 7.6

### CC(C)[C@@H]1CCC=C[C@@H]1O

1: C1-C2-C4-C5 -66°; C8-C9-O10-H26 -43° | 0.0
2: C1-C2-C4-C5 176°; C8-C9-O10-H26 166° | 5.0
3: C1-C2-C4-C5 177°; C8-C9-O10-H26 -46° | 5.7
4: C1-C2-C4-C5 42°; C8-C9-O10-H26 37° | 8.5
5: C1-C2-C4-C5 176°; C8-C9-O10-H26 159° | 12.8